## Calculated enthalpies of isomers (isolated molecules, 298.15 K)

### C14H19NO2S2 (±0.013 eV)

isomer	enthalpy above the lowest of these (eV)
O=S(=O)(Nc1ccccc1)[C@]12CCCC[C@H]1C[C@H]2S	0.000
O=S(=O)(Nc1ccccc1)[C@]12CCCC[C@H]1C[C@@H]2S	0.199
O=S(=O)(Nc1ccccc1)[C@]12CCCC[C@@H]1C[C@H]2S	0.656
O=S(=O)(Nc1ccccc1)[C@]12CCCC[C@@H]1C[C@@H]2S	0.661

### C5H6NO4P (±0.02 eV)

isomer	enthalpy above the lowest of these (eV)
O=P(O)(O)Oc1ccccn1 (2-phosphonooxypyridine)	0.000
O=P(O)(O)c1ncccc1O	0.719

### C9H9NO4 (±0.01 eV)

isomer	enthalpy above the lowest of these (eV)
NC(=O)C(=O)/C=C/[C@H](O)c1ccco1	0.000
NC(=O)C(=O)/C=C\[C@H](O)c1ccco1	0.049

### C5H9NO2S (±0.008 eV)

isomer	enthalpy above the lowest of these (eV)
C/N=C(/C=O)C[S@](C)=O	0.000
C/N=C(\C=O)C[S@](C)=O	0.203

### C16H29N5O2S (±0.015 eV)

isomer	enthalpy above the lowest of these (eV)
NNC1(C(=O)N[C@H]2C[C@H]3CSCN[C@H]3[C@H](/C=N/O)C2)CCCCC1	0.000
NNC1(C(=O)N[C@H]2C[C@H]3CSCN[C@@H]3[C@H](/C=N\O)C2)CCCCC1	0.214
NNC1(C(=O)N[C@H]2C[C@H]3CSCN[C@H]3[C@@H](/C=N/O)C2)CCCCC1	0.230
NNC1(C(=O)N[C@H]2C[C@H]3CSCN[C@H]3[C@H](/C=N\O)C2)CCCCC1	0.366

### C7H8BrNO3S (±0.02 eV)

isomer	enthalpy above the lowest of these (eV)
NS(=O)(=O)Cc1cc(O)cc(Br)c1	0.000
O=S(=O)(NCBr)c1cccc(O)c1	0.354
O=S(=O)(NCO)c1cccc(Br)c1	0.442

### C3H11NOSSi (±0.014 eV)

isomer	enthalpy above the lowest of these (eV)
CSC[C@](N)(O)[SiH3]	0.000
C[S@](=O)C[SiH2]CN	0.338

### C11H19N5O (±0.012 eV)

isomer	enthalpy above the lowest of these (eV)
CCN([C@H](N)c1ccncn1)[C@@]1(N)CCOC1	0.000
CCN([C@H](N)c1ccncn1)[C@]1(N)CCOC1	0.036